**Calculated electron affinities of radicals (isolated molecules, 298.15 K, from a machine-learned potential, ±0.03 eV)**

radical	anion	electron affinity (eV)
COc1cc(C(=O)[N]c2nnc(B(O)OC(C)=O)s2)c[nH]1	COc1cc(C(=O)[N-]c2nnc(B(O)OC(C)=O)s2)c[nH]1	3.343
[CH2]C(=O)OB(O)c1nnc(NC(=O)c2c[nH]c(OC)c2)s1	[CH2-]C(=O)OB(O)c1nnc(NC(=O)c2c[nH]c(OC)c2)s1	2.575
COC1=CC(C(=O)Nc2nnc(B(O)OC(C)=O)s2)=C[N]1	COc1cc(C(=O)Nc2nnc(B(O)OC(C)=O)s2)c[n-]1	3.017
Cc1ncc([N]C(C)(C)C)nc1CO	Cc1ncc([N-]C(C)(C)C)nc1CO	2.435
Cc1ncc(NC(C)(C)C)nc1C[O]	Cc1ncc(NC(C)(C)C)nc1C[O-]	2.249
CN(C)CC=CC(=O)[CH]N	CN(C)CC=CC(=O)[CH-]N	1.357
CN(C)CC=CC(=O)C[NH]	CN(C)CC=CC(=O)C[NH-]	1.445